A relaxed molecule: calculated positions (pm); atoms in the order of the SMILES, hydrogens last

# C=CC/C=C/C=C/C(C)=O

C1: at (-331.1, -36.4, -315.2)
C2: at (-290.9, -29.4, -188.4)
C3: at (-198.9, -128.8, -123.4)
C4: at (-71.2, -64.2, -78.9)
C5: at (-30.6, -56.4, 48.6)
C6: at (92.8, 8.2, 88.4)
C7: at (134.9, 16.7, 215.8)
C8: at (260.0, 82.2, 258.1)
C9: at (349.3, 144.9, 153.8)
O10: at (289.8, 85.2, 376.2)
H11: at (-396.9, 37.9, -357.6)
H12: at (-299.3, -117.5, -379.5)
H13: at (-323.9, 53.1, -126.2)
H14: at (-247.9, -174.1, -37.0)
H15: at (-177.2, -208.6, -194.8)
H16: at (-9.8, -19.6, -156.6)
H17: at (-91.4, -100.1, 127.1)
H18: at (152.8, 51.3, 9.0)
H19: at (76.3, -25.7, 296.4)
H20: at (295.9, 222.7, 99.3)
H21: at (435.6, 188.1, 203.5)
H22: at (382.1, 70.4, 81.6)